## Heats of reaction (calculated, gas phase, 298.15 K, from a machine-learned potential, ±0.03 eV)

reaction: type; heat of reaction (eV); ΔG (eV)
C1CCN(C2CC2)CC1 + ClCl → ClC1CCCCN1C1CC1 + Cl: chlorination of a saturated carbon; -1.591; -1.566
CC(=O)OCC=CC(=O)OO + C → C=CC(=O)OO + CCOC(C)=O: exchange of groups with methane; 0.179; 0.082
CS(=O)(=O)c1c(Cc2nnn[nH]2)c(O)cc2cc[nH]c12 + C → Cc1c(O)cc2cc[nH]c2c1S(C)(=O)=O + Cc1nnn[nH]1: exchange of groups with methane; 0.467; 0.279
CC=CC(SC)C(O)Oc1nnco1 + C → CC=CC + CSCC(O)Oc1nnco1: exchange of groups with methane; 0.187; 0.101
CCCOC(=O)C(O)c1ccccc1 + ClCl → CCCOC(=O)C(O)c1cccc(Cl)c1 + Cl: chlorination of the aromatic ring; -1.290; -1.245
CCC1CCCC(O)C1 + ClCl → CCC1CC(O)CCC1Cl + Cl: chlorination of a saturated carbon; -1.408; -1.364
C=CCOCC=C[N+](=O)[O-] + C=CC=C → C=CCOCC1CC=CCC1[N+](=O)[O-]: Diels-Alder reaction with 1,3-butadiene; -1.882; -1.241
COC(=O)N1CCC(CN)C1 + O → CO + NCC1CCN(C(=O)O)C1: hydrolysis of the C(=O)-O bond; 0.172; 0.122